## Calculated conformers (isolated molecules, atoms numbered as in the SMILES, hydrogens last, machine-learned potential, ±0.1 kcal/mol)

### OC[C@@H]1[C@H]2OCN[C@@H]2O[C@@H]1B(O)O

conformer: shape, relative energy (kcal/mol)
1: H14-O1-C2-C3 156°; O1-C2-C3-C4 54°; O9-C10-B11-O12 169°; C10-B11-O12-H24 -175°; C10-B11-O13-H25 -4°; hydrogen bond O13-H···O9 2.13 Å, 0.00
2: H14-O1-C2-C3 169°; O1-C2-C3-C4 178°; O9-C10-B11-O12 -179°; C10-B11-O12-H24 9°; C10-B11-O13-H25 -2°; hydrogen bond O12-H···O1 1.91 Å; hydrogen bond O13-H···O9 2.08 Å, 0.12
3: H14-O1-C2-C3 67°; O1-C2-C3-C4 175°; O9-C10-B11-O12 180°; C10-B11-O12-H24 9°; C10-B11-O13-H25 -2°; hydrogen bond O12-H···O1 1.90 Å; hydrogen bond O13-H···O9 2.06 Å, 0.62
4: H14-O1-C2-C3 167°; O1-C2-C3-C4 177°; O9-C10-B11-O12 179°; C10-B11-O12-H24 10°; C10-B11-O13-H25 178°; hydrogen bond O12-H···O1 1.86 Å, 3.24
5: H14-O1-C2-C3 175°; O1-C2-C3-C4 55°; O9-C10-B11-O12 161°; C10-B11-O12-H24 180°; C10-B11-O13-H25 178°, 8.23

### OC[C@@H]1[C@H]2OCN[C@@H]2O[C@H]1B(O)O

1: H14-O1-C2-C3 89°; O1-C2-C3-C4 175°; O9-C10-B11-O12 -2°; C10-B11-O12-H24 -1°; C10-B11-O13-H25 -3°; hydrogen bond O12-H···O9 2.17 Å; hydrogen bond O13-H···O1 1.93 Å, 0.00
2: H14-O1-C2-C3 -178°; O1-C2-C3-C4 -71°; O9-C10-B11-O12 -1°; C10-B11-O12-H24 -2°; C10-B11-O13-H25 -179°; hydrogen bond O12-H···O9 2.17 Å, 2.49
3: H14-O1-C2-C3 -57°; O1-C2-C3-C4 -179°; O9-C10-B11-O12 29°; C10-B11-O12-H24 178°; C10-B11-O13-H25 -174°; hydrogen bond O1-H···O13 2.10 Å, 6.97
4: H14-O1-C2-C3 51°; O1-C2-C3-C4 -71°; O9-C10-B11-O12 -162°; C10-B11-O12-H24 -175°; C10-B11-O13-H25 178°, 7.46
5: H14-O1-C2-C3 -74°; O1-C2-C3-C4 53°; O9-C10-B11-O12 -167°; C10-B11-O12-H24 -177°; C10-B11-O13-H25 178°, 8.44

### OC[C@@H]1[C@@H](/C=C/c2cn[nH]c2)CC[C@@H]2CNCN[C@@H]3NCCC[C@]231

1: H25-O1-C2-C3 -70°; O1-C2-C3-C4 -163°; C3-C4-C5-C6 -130°; C5-C6-C7-C8 2°; C2 on C3 equatorial; C5 on C4 equatorial; C15 on C14 equatorial; C23 on C24 axial; C19 on C24 equatorial; N18 on C19 axial; C3 on C24 axial; C14 on C24 equatorial; hydrogen bond O1-H···N20 1.79 Å, 0.00
2: H25-O1-C2-C3 -62°; O1-C2-C3-C4 -168°; C3-C4-C5-C6 -127°; C5-C6-C7-C8 9°; hydrogen bond O1-H···N20 1.85 Å, 0.27
3: H25-O1-C2-C3 -63°; O1-C2-C3-C4 -165°; C3-C4-C5-C6 26°; C5-C6-C7-C8 -179°; hydrogen bond O1-H···N20 1.87 Å, 2.86
4: H25-O1-C2-C3 -78°; O1-C2-C3-C4 42°; C3-C4-C5-C6 -128°; C5-C6-C7-C8 2°; hydrogen bond N20-H···N16 2.17 Å, 3.01
5: H25-O1-C2-C3 -79°; O1-C2-C3-C4 43°; C3-C4-C5-C6 -127°; C5-C6-C7-C8 -171°; hydrogen bond N20-H···N16 2.18 Å, 3.56

### OC[C@@H]1[C@@H](/C=C\c2cn[nH]c2)CC[C@H]2CNCN[C@H]3NCCC[C@]231

1: H25-O1-C2-C3 -66°; O1-C2-C3-C4 -162°; C3-C4-C5-C6 38°; C5-C6-C7-C8 80°; C2 on C3 equatorial; C5 on C4 equatorial; C15 on C14 axial; C23 on C24 axial; C19 on C24 equatorial; N18 on C19 equatorial; C3 on C24 axial; C14 on C24 equatorial; hydrogen bond O1-H···N20 1.80 Å, 0.00
2: H25-O1-C2-C3 -79°; O1-C2-C3-C4 -164°; C3-C4-C5-C6 -153°; C5-C6-C7-C8 167°; hydrogen bond O1-H···N20 1.90 Å, 4.54
3: H25-O1-C2-C3 81°; O1-C2-C3-C4 71°; C3-C4-C5-C6 -146°; C5-C6-C7-C8 157°; hydrogen bond O1-H···N20 2.00 Å, 10.82
4: H25-O1-C2-C3 -70°; O1-C2-C3-C4 45°; C3-C4-C5-C6 -127°; C5-C6-C7-C8 -37°, 11.48
5: H25-O1-C2-C3 -78°; O1-C2-C3-C4 44°; C3-C4-C5-C6 -123°; C5-C6-C7-C8 173°, 11.64